# Electron affinities of radicals (calculated, gas phase, 298.15 K, machine-learned potential, ±0.5 kcal/mol)

radical: anion; electron affinity (kcal/mol)
CCC(C)c1ccc([NH])cc1: CCC(C)c1ccc([NH-])cc1; 36.7
O=C([CH]O)Cc1ccc(Cl)cc1: O=C([CH-]O)Cc1ccc(Cl)cc1; 41.5
O=C([CH]c1ccc(Cl)cc1)CO: O=C([CH-]c1ccc(Cl)cc1)CO; 59.6
[O]CC(=O)Cc1ccc(Cl)cc1: O=C(C[O-])Cc1ccc(Cl)cc1; 62.9